Enthalpies of isomers of C8H10N2O2 (computed, gas phase, 298.15 K, ±2 kJ/mol)

isomer: relative enthalpy (kJ/mol)
- COC(=O)c1cnccc1CN: 0.0
- COC(=O)c1ccncc1CN: 4.2